# Enthalpies of isomers, computed (isolated molecules, 298.15 K, from a machine-learned potential, ±1 kJ/mol)

## C9H17FO2S

| isomer | enthalpy above the lowest of these (kJ/mol) |
| --- | --- |
| C[C@H]1CCS[C@@H](CCO)[C@H]1[C@H](O)F | 0 |
| C[C@H]1CCS[C@H](CCO)[C@H]1[C@@H](O)F | 2 |
| C[C@H]1CCS[C@H](CCO)[C@@H]1[C@@H](O)F | 2 |
| C[C@H]1CCS[C@H](CCO)[C@H]1[C@H](O)F | 11 |

## C15H24BrNS

| isomer | enthalpy above the lowest of these (kJ/mol) |
| --- | --- |
| CC(C)[C@H]1SC[C@@H]2CCCC[C@]2(C#CCN)[C@H]1Br | 0 |
| CC(C)[C@H]1SC[C@H]2CCCC[C@@]2(C#CCN)[C@@H]1Br | 9 |
| CC(C)[C@H]1SC[C@H]2CCCC[C@]2(C#CCN)[C@@H]1Br | 12 |
| CC(C)[C@H]1SC[C@H]2CCCC[C@]2(C#CCN)[C@H]1Br | 16 |

## C12H13FO

| isomer | enthalpy above the lowest of these (kJ/mol) |
| --- | --- |
| C=C(C)/C=C(\O)Cc1ccc(F)cc1 | 0 |
| C=C(C)/C=C(/O)Cc1ccc(F)cc1 | 14 |

## C8H9NO4

| isomer | enthalpy above the lowest of these (kJ/mol) |
| --- | --- |
| N#CC/C=C/C(=O)OCCC(=O)O | 0 |
| N#CC/C=C\C(=O)OCCC(=O)O | 4 |